Bond dissociation enthalpies, computed (gas phase, 298.15 K, machine-learned potential, ±0.6 kcal/mol)

C#Cc1cccc(CCS(C)(=O)=O)c1

bond	radicals formed	bond dissociation enthalpy (kcal/mol)
C-S	C#Cc1cccc(CC[S](=O)=O)c1 + methyl radical ([CH3])	72.2
C-S	C#Cc1cccc(C[CH2])c1 + C[S](=O)=O	73.5
C-C	C#Cc1cccc([CH2])c1 + [CH2]S(C)(=O)=O	81.8
C-H	C#Cc1cccc([CH]CS(C)(=O)=O)c1 + hydrogen atom ([H])	87.9
C-H	C#Cc1cccc(C[CH]S(C)(=O)=O)c1 + hydrogen atom ([H])	100.5
C-C	C#Cc1c[c]ccc1 + [CH2]CS(C)(=O)=O	103.2
C-H	C#Cc1cccc(CCS([CH2])(=O)=O)c1 + hydrogen atom ([H])	105.6
C-H	C#Cc1c[c]cc(CCS(C)(=O)=O)c1 + hydrogen atom ([H])	113.1
C-H	C#Cc1[c]c(CCS(C)(=O)=O)ccc1 + hydrogen atom ([H])	113.7
C-H	C#Cc1cc[c]c(CCS(C)(=O)=O)c1 + hydrogen atom ([H])	114.0
C-H	C#Cc1[c]ccc(CCS(C)(=O)=O)c1 + hydrogen atom ([H])	114.3
C-H	[C]#Cc1cccc(CCS(C)(=O)=O)c1 + hydrogen atom ([H])	131.3
C-C	[C]#C + CS(=O)(=O)CCc1c[c]ccc1	139.8

C#Cc1cccc(CCSC)c1

bond	radicals formed	bond dissociation enthalpy (kcal/mol)
C-C	C#Cc1cccc([CH2])c1 + [CH2]SC	70.4
C-S	C#Cc1cccc(C[CH2])c1 + C[S]	73.6
C-S	C#Cc1cccc(CC[S])c1 + methyl radical ([CH3])	73.9
C-H	C#Cc1cccc([CH]CSC)c1 + hydrogen atom ([H])	88.1
C-H	C#Cc1cccc(C[CH]SC)c1 + hydrogen atom ([H])	93.2
C-H	C#Cc1cccc(CCS[CH2])c1 + hydrogen atom ([H])	93.7
C-C	C#Cc1c[c]ccc1 + [CH2]CSC	102.6
C-H	C#Cc1cc[c]c(CCSC)c1 + hydrogen atom ([H])	112.8
C-H	C#Cc1c[c]cc(CCSC)c1 + hydrogen atom ([H])	112.8
C-H	C#Cc1[c]c(CCSC)ccc1 + hydrogen atom ([H])	113.7
C-H	C#Cc1[c]ccc(CCSC)c1 + hydrogen atom ([H])	114.2
C-H	[C]#Cc1cccc(CCSC)c1 + hydrogen atom ([H])	130.6
C-C	[C]#C + CSCCc1c[c]ccc1	139.8

C#Cc1cccc(CC[N+](=O)[O-])c1

bond	radicals formed	bond dissociation enthalpy (kcal/mol)
C-N	C#Cc1cccc(C[CH2])c1 + O=[N+][O-]	62.3
C-C	C#Cc1cccc([CH2])c1 + [CH2][N+](=O)[O-]	78.8
C-H	C#Cc1cccc([CH]C[N+](=O)[O-])c1 + hydrogen atom ([H])	89.6
C-H	C#Cc1cccc(C[CH][N+](=O)[O-])c1 + hydrogen atom ([H])	97.1
C-C	C#Cc1c[c]ccc1 + [CH2]C[N+](=O)[O-]	104.3
C-H	C#Cc1cc[c]c(CC[N+](=O)[O-])c1 + hydrogen atom ([H])	113.0
C-H	C#Cc1c[c]cc(CC[N+](=O)[O-])c1 + hydrogen atom ([H])	113.1
C-H	C#Cc1[c]c(CC[N+](=O)[O-])ccc1 + hydrogen atom ([H])	113.8
C-H	C#Cc1[c]ccc(CC[N+](=O)[O-])c1 + hydrogen atom ([H])	114.3
C-H	[C]#Cc1cccc(CC[N+](=O)[O-])c1 + hydrogen atom ([H])	131.1
C-C	[C]#C + O=[N+]([O-])CCc1c[c]ccc1	139.7

C#Cc1cccc(CCc2ccccc2)c1

bond	radicals formed	bond dissociation enthalpy (kcal/mol)
C-C	C#Cc1cccc([CH2])c1 + benzyl radical ([CH2]c1ccccc1)	66.6
C-H	C#Cc1cccc(C[CH]c2ccccc2)c1 + hydrogen atom ([H])	89.2
C-H	C#Cc1cccc([CH]Cc2ccccc2)c1 + hydrogen atom ([H])	89.3
C-C	C#Cc1cccc(C[CH2])c1 + phenyl radical ([c]1ccccc1)	104.1
C-C	C#Cc1c[c]ccc1 + [CH2]Cc1ccccc1	104.5
C-H	C#Cc1cccc(CCc2[c]cccc2)c1 + hydrogen atom ([H])	112.3
C-H	C#Cc1cccc(CCc2c[c]ccc2)c1 + hydrogen atom ([H])	112.4
C-H	C#Cc1cc[c]c(CCc2ccccc2)c1 + hydrogen atom ([H])	112.7
C-H	C#Cc1c[c]cc(CCc2ccccc2)c1 + hydrogen atom ([H])	112.7
C-H	C#Cc1cccc(CCc2cc[c]cc2)c1 + hydrogen atom ([H])	112.8
C-H	C#Cc1[c]c(CCc2ccccc2)ccc1 + hydrogen atom ([H])	113.7
C-H	C#Cc1[c]ccc(CCc2ccccc2)c1 + hydrogen atom ([H])	114.1
C-H	[C]#Cc1cccc(CCc2ccccc2)c1 + hydrogen atom ([H])	130.2
C-C	[C]#C + [c]1cccc(CCc2ccccc2)c1	139.8

C=CCCc1cccc(C(=O)O)c1

bond	radicals formed	bond dissociation enthalpy (kcal/mol)
C-C	allyl radical ([CH2]C=C) + [CH2]c1cccc(C(=O)O)c1	63.2
C-H	C=C[CH]Cc1cccc(C(=O)O)c1 + hydrogen atom ([H])	86.2
C-H	C=CC[CH]c1cccc(C(=O)O)c1 + hydrogen atom ([H])	88.5
C-C	vinyl radical ([CH]=C) + [CH2]Cc1cccc(C(=O)O)c1	100.9
C-C	[CH2]CC=C + O=C(O)c1c[c]ccc1	103.6
C-C	C=CCCc1c[c]ccc1 + O=[C]O	106.9
C-H	C=[C]CCc1cccc(C(=O)O)c1 + hydrogen atom ([H])	107.8
O-H	C=CCCc1cccc(C([O])=O)c1 + hydrogen atom ([H])	109.2
C-O	C=CCCc1cccc([C]=O)c1 + hydroxyl radical ([OH])	109.5
C-H	[CH]=CCCc1cccc(C(=O)O)c1 + hydrogen atom ([H])	111.1
C-H	C=CCCc1[c]ccc(C(=O)O)c1 + hydrogen atom ([H])	112.6
C-H	C=CCCc1c[c]cc(C(=O)O)c1 + hydrogen atom ([H])	112.9
C-H	C=CCCc1[c]c(C(=O)O)ccc1 + hydrogen atom ([H])	113.7
C-H	C=CCCc1cc[c]c(C(=O)O)c1 + hydrogen atom ([H])	114.1

C=CCCc1cccc(C(=O)OC)c1

bond	radicals formed	bond dissociation enthalpy (kcal/mol)
C-C	allyl radical ([CH2]C=C) + [CH2]c1cccc(C(=O)OC)c1	63.2
C-H	C=C[CH]Cc1cccc(C(=O)OC)c1 + hydrogen atom ([H])	85.5
C-O	C=CCCc1cccc(C([O])=O)c1 + methyl radical ([CH3])	87.3
C-H	C=CC[CH]c1cccc(C(=O)OC)c1 + hydrogen atom ([H])	88.3
C-H	[CH2]OC(=O)c1cccc(CCC=C)c1 + hydrogen atom ([H])	99.3
C-O	C=CCCc1cccc([C]=O)c1 + methoxy radical (C[O])	100.4
C-C	vinyl radical ([CH]=C) + [CH2]Cc1cccc(C(=O)OC)c1	100.8
C-C	[CH2]CC=C + COC(=O)c1c[c]ccc1	103.4
C-H	C=[C]CCc1cccc(C(=O)OC)c1 + hydrogen atom ([H])	107.6
C-C	C=CCCc1c[c]ccc1 + CO[C]=O	107.8
C-H	[CH]=CCCc1cccc(C(=O)OC)c1 + hydrogen atom ([H])	110.9
C-H	C=CCCc1[c]ccc(C(=O)OC)c1 + hydrogen atom ([H])	112.6
C-H	C=CCCc1c[c]cc(C(=O)OC)c1 + hydrogen atom ([H])	112.8
C-H	C=CCCc1[c]c(C(=O)OC)ccc1 + hydrogen atom ([H])	113.5
C-H	C=CCCc1cc[c]c(C(=O)OC)c1 + hydrogen atom ([H])	113.9